A relaxed molecule, computed positions (Å). Atoms in the order of the SMILES, hydrogens last

| atom | x (Å) | y (Å) | z (Å) |
| --- | --- | --- | --- |
| O1 | -0.194 | 1.787 | 0.944 |
| C2 | -1.453 | 1.158 | 0.770 |
| C3 | -1.307 | -0.284 | 0.291 |
| C4 | -0.593 | -0.320 | -1.023 |
| C5 | 0.674 | -0.692 | -1.233 |
| C6 | 1.611 | -1.245 | -0.208 |
| S7 | 2.857 | -0.031 | 0.342 |
| H8 | 0.254 | 1.768 | 0.093 |
| H9 | -1.939 | 1.186 | 1.742 |
| H10 | -2.069 | 1.725 | 0.065 |
| H11 | -2.304 | -0.720 | 0.191 |
| H12 | -0.772 | -0.851 | 1.052 |
| H13 | -1.148 | 0.067 | -1.872 |
| H14 | 1.085 | -0.585 | -2.229 |
| H15 | 1.095 | -1.635 | 0.664 |
| H16 | 2.198 | -2.057 | -0.635 |
| H17 | 2.005 | 0.728 | 1.044 |

SMILES: OCC/C=C\CS